Conformers, computed (gas phase, atoms numbered as in the SMILES, hydrogens last, ±0.1 kcal/mol)

CN1C[C@@](Cl)([N+](=O)[O-])CC[C@H]1NOC#N

conformer: shape | relative energy (kcal/mol)
1: C3-C4-N6-O7 -37°; C10-C11-N12-O13 -160°; C11-N12-O13-C14 -124°; C1 on N2 equatorial; Cl5 on C4 axial; N6 on C4 equatorial; N12 on C11 axial | 0.00
2: C3-C4-N6-O7 -27°; C10-C11-N12-O13 71°; C11-N12-O13-C14 -118°; C1 on N2 equatorial; Cl5 on C4 axial; N6 on C4 equatorial; N12 on C11 axial | 1.77
3: C3-C4-N6-O7 -36°; C10-C11-N12-O13 -64°; C11-N12-O13-C14 -113°; C1 on N2 equatorial; Cl5 on C4 axial; N6 on C4 equatorial; N12 on C11 axial | 2.26
4: C3-C4-N6-O7 -26°; C10-C11-N12-O13 -88°; C11-N12-O13-C14 117° | 3.26

CN1C[C@@H](F)C[C@@H](Cl)[C@@H]1CN

1: C7-C9-C10-N11 -62°; C9-C10-N11-H24 -60°; C1 on N2 equatorial; F5 on C4 equatorial; Cl8 on C7 equatorial; C10 on C9 equatorial | 0.00
2: C7-C9-C10-N11 -65°; C9-C10-N11-H24 82°; C1 on N2 equatorial; F5 on C4 equatorial; Cl8 on C7 equatorial; C10 on C9 equatorial | 0.48
3: C7-C9-C10-N11 144°; C9-C10-N11-H24 174°; C1 on N2 equatorial; F5 on C4 equatorial; Cl8 on C7 equatorial; C10 on C9 equatorial | 2.19
4: C7-C9-C10-N11 143°; C9-C10-N11-H24 50°; C1 on N2 equatorial; F5 on C4 equatorial; Cl8 on C7 equatorial; C10 on C9 equatorial | 2.76
5: C7-C9-C10-N11 146°; C9-C10-N11-H24 80°; C1 on N2 equatorial; F5 on C4 equatorial; Cl8 on C7 equatorial; C10 on C9 equatorial | 3.19

CN1C[C@@H](F)C[C@@H](Cl)[C@H]1CN

1: C7-C9-C10-N11 -179°; C9-C10-N11-H24 73°; C1 on N2 axial; F5 on C4 equatorial; Cl8 on C7 equatorial; C10 on C9 axial | 0.00
2: C7-C9-C10-N11 -47°; C9-C10-N11-H24 66°; C1 on N2 equatorial; F5 on C4 axial; Cl8 on C7 axial; C10 on C9 equatorial | 1.36
3: C7-C9-C10-N11 -54°; C9-C10-N11-H24 155°; C1 on N2 equatorial; F5 on C4 axial; Cl8 on C7 axial; C10 on C9 equatorial | 1.67
4: C7-C9-C10-N11 82°; C9-C10-N11-H24 -71°; C1 on N2 equatorial; F5 on C4 axial; Cl8 on C7 axial; C10 on C9 equatorial | 2.46
5: C7-C9-C10-N11 -149°; C9-C10-N11-H24 69°; C1 on N2 equatorial; F5 on C4 axial; Cl8 on C7 axial; C10 on C9 equatorial | 2.49